Heats of reaction, calculated (gas phase, 298.15 K, ±3 kJ/mol)

reaction: ΔH (kJ/mol)
CNOC(C)=O + chlorine, ClCl -> CC(=O)ONCCl + hydrogen chloride, Cl: -130.4
CNOC(C)=O + methane, C -> ethane, CC + CNOC=O: 43.1
CNOC(C)=O + chlorine, ClCl -> CNOC(=O)CCl + hydrogen chloride, Cl: -93.4
NC(=O)COC(=O)CO + methane, C -> CCOC(=O)CO + formamide, NC=O: 23.6
NC(=O)COC(=O)CO + water, O -> ammonia, N + O=C(O)COC(=O)CO: 8.5
NC(=O)COC(=O)CO + chlorine, ClCl -> NC(=O)COC(=O)C(O)Cl + hydrogen chloride, Cl: -129.6
NC(=O)COC(=O)CO + water, O -> NC(=O)CO + O=C(O)CO: 5.7
NC(=O)COC(=O)CO -> NC(=O)COC(=O)C=O + hydrogen, [H][H]: 105.0
NC(=O)COC(=O)CO + chlorine, ClCl -> NC(=O)C(Cl)OC(=O)CO + hydrogen chloride, Cl: -108.0
NC(=O)COC(=O)CO + methane, C -> CC(=O)OCC(N)=O + methanol, CO: 19.6
CNC(=O)CC(C)(C)C + water, O -> CC(C)(C)CC(=O)O + methylamine, CN: 26.5
CNC(=O)CC(C)(C)C + chlorine, ClCl -> CNC(=O)CC(C)(C)CCl + hydrogen chloride, Cl: -128.1
CNC(=O)CC(C)(C)C + chlorine, ClCl -> CC(C)(C)CC(=O)NCCl + hydrogen chloride, Cl: -127.1
CNC(=O)CC(C)(C)C + methane, C -> isobutane, CC(C)C + CCC(=O)NC: 20.6
CNc1ccccc1O + nitric acid, O[N+](=O)[O-] -> CNc1c(O)cccc1[N+](=O)[O-] + water, O: -125.1
CNc1ccccc1O + chlorine, ClCl -> CNc1c(O)cccc1Cl + hydrogen chloride, Cl: -127.5
CNc1ccccc1O + chlorine, ClCl -> Oc1ccccc1NCCl + hydrogen chloride, Cl: -138.3
CNc1ccccc1O + nitric acid, O[N+](=O)[O-] -> CNc1cccc([N+](=O)[O-])c1O + water, O: -149.4
CNc1ccccc1O + chlorine, ClCl -> CNc1cc(Cl)ccc1O + hydrogen chloride, Cl: -126.0
CC(=O)ON=CC1CC1 + hydrogen, [H][H] -> CCCC=NOC(C)=O: -147.3
CC(=O)ON=CC1CC1 + hydrogen, [H][H] -> CC(=O)ON=CC(C)C: -153.4
CC(=O)ON=CC1CC1 + chlorine, ClCl -> O=C(CCl)ON=CC1CC1 + hydrogen chloride, Cl: -96.6
CC(=O)ON=CC1CC1 + methane, C -> ethane, CC + O=CON=CC1CC1: 34.3
CC(=O)ON=CC1CC1 + hydrogen, [H][H] -> CC(=O)ONCC1CC1: -75.5
CC(=O)ON=CC1CC1 + chlorine, ClCl -> CC(=O)ON=CC1CC1Cl + hydrogen chloride, Cl: -113.2
CC(=O)ON=CCC#N + chlorine, ClCl -> CC(=O)ON=CC(Cl)C#N + hydrogen chloride, Cl: -89.5
CC(=O)ON=CCC#N + methane, C -> ethane, CC + N#CCC=NOC=O: 36.8
CC(=O)ON=CCC#N + water, O -> CC(=O)ON=CCC(N)=O: -86.3
CC(=O)ON=CCC#N + chlorine, ClCl -> N#CCC=NOC(=O)CCl + hydrogen chloride, Cl: -92.5
CC(=O)ON=CCC#N + methane, C -> acetonitrile, CC#N + CC=NOC(C)=O: -9.9
CC(=O)ON=CCC#N + hydrogen, [H][H] -> CC(=O)ONCCC#N: -93.2
C=CCC#CCC(=O)O + water, O -> O=C(O)CC#CCCCO: -39.8
C=CCC#CCC(=O)O + 1,3-butadiene, C=CC=C -> O=C(O)CC#CCC1CC=CCC1: -169.5
C=CCC#CCC(=O)O + hydrogen chloride, Cl -> CC(Cl)CC#CCC(=O)O: -76.0
C=CCC#CCC(=O)O + hydrogen, [H][H] -> CCCC#CCC(=O)O: -127.8
C=CCC#CCC(=O)O + hydrogen, [H][H] -> C=CCC=CCC(=O)O: -168.2
C=CCC#CCC(=O)O + water, O -> CC(O)CC#CCC(=O)O: -63.8
C=CCC#CCC(=O)O + hydrogen bromide, Br -> O=C(O)CC#CCCCBr: -77.1
C=CCC#CCC(=O)O + chlorine, ClCl -> C=CCC#CC(Cl)C(=O)O + hydrogen chloride, Cl: -92.3